**Calculated conformers of CC(=O)OCC(=S)Cc1ccccc1 (gas phase, atoms numbered as in the SMILES, hydrogens last, machine-learned potential, ±0.4 kJ/mol)**

conformer	shape	energy above the lowest (kJ/mol)
1	C1-C2-O4-C5 173°; C2-O4-C5-C6 -76°; O4-C5-C6-S7 -8°; C5-C6-C8-C9 56°; C6-C8-C9-C10 67°	0.00
2	C1-C2-O4-C5 174°; C2-O4-C5-C6 -79°; O4-C5-C6-S7 0°; C5-C6-C8-C9 -63°; C6-C8-C9-C10 -51°	0.64
3	C1-C2-O4-C5 -179°; C2-O4-C5-C6 -71°; O4-C5-C6-S7 155°; C5-C6-C8-C9 -68°; C6-C8-C9-C10 -75°	2.74
4	C1-C2-O4-C5 -178°; C2-O4-C5-C6 -71°; O4-C5-C6-S7 156°; C5-C6-C8-C9 -71°; C6-C8-C9-C10 98°	2.80
5	C1-C2-O4-C5 -178°; C2-O4-C5-C6 -105°; O4-C5-C6-S7 175°; C5-C6-C8-C9 72°; C6-C8-C9-C10 42°	4.46